Heats of reaction (calculated, gas phase, 298.15 K, machine-learned potential, ±0.6 kcal/mol)

| reaction | type | reaction enthalpy (kcal/mol) | Gibbs energy of reaction (kcal/mol) |
| --- | --- | --- | --- |
| CSC1CCCC1SC + chlorine (ClCl) = CSC1CCCC1(Cl)SC + hydrogen chloride (Cl) | chlorination of a saturated carbon | -30.0 | -28.7 |
| CSC1CCCC1SC + chlorine (ClCl) = CSC1CC(Cl)CC1SC + hydrogen chloride (Cl) | chlorination of a saturated carbon | -30.7 | -30.2 |
| FC1CCCC1C1CC1 + chlorine (ClCl) = FC1CCCC1C1CC1Cl + hydrogen chloride (Cl) | chlorination of a saturated carbon | -28.5 | -27.8 |
| FC1CCCC1C1CC1 + chlorine (ClCl) = FC1CCCC1C1(Cl)CC1 + hydrogen chloride (Cl) | chlorination of a saturated carbon | -30.9 | -29.7 |
| FC1CCCC1F + chlorine (ClCl) = FC1CC(Cl)CC1F + hydrogen chloride (Cl) | chlorination of a saturated carbon | -29.3 | -28.8 |
| FC1CCCC1F + chlorine (ClCl) = FC1CCC(Cl)C1F + hydrogen chloride (Cl) | chlorination of a saturated carbon | -27.8 | -27.2 |
| FC1CCCC1S + chlorine (ClCl) = FC1C(S)CCC1Cl + hydrogen chloride (Cl) | chlorination of a saturated carbon | -29.4 | -28.8 |
| FC1CCCC1S + chlorine (ClCl) = FC1CC(Cl)CC1S + hydrogen chloride (Cl) | chlorination of a saturated carbon | -30.5 | -29.7 |